**Calculated proton affinities (isolated molecules, 298.15 K, from a machine-learned potential, ±0.02 eV)**

C#CC1CC(Cl)CO1:

| ion formed | atom | proton affinity (eV) |
| --- | --- | --- |
| C#CC1CC(Cl)C[OH+]1 | O | 8.343 |

C#CC1CC(F)CO1:

| ion formed | atom | proton affinity (eV) |
| --- | --- | --- |
| C#CC1CC(F)C[OH+]1 | O | 8.325 |

C#CC1CC(N)CO1:

| ion formed | atom | proton affinity (eV) |
| --- | --- | --- |
| C#CC1CC([NH3+])CO1 | N | 9.538 |
| C#CC1CC(N)C[OH+]1 | O | 8.777 |

C#CC1CC(OC)CO1:

| ion formed | atom | proton affinity (eV) |
| --- | --- | --- |
| C#CC1CC([OH+]C)CO1 | O | 8.673 |
| C#CC1CC(OC)C[OH+]1 | O | 8.649 |

C#CC1CC(S)CO1:

| ion formed | atom | proton affinity (eV) |
| --- | --- | --- |
| C#CC1CC(S)C[OH+]1 | O | 8.417 |
| C#CC1CC([SH2+])CO1 | S | 8.332 |

C#CC1COC(Br)C1:

| ion formed | atom | proton affinity (eV) |
| --- | --- | --- |
| C#CC1C[OH+]C(Br)C1 | O | 8.037 |

C#CC1COC(C#N)C1:

| ion formed | atom | proton affinity (eV) |
| --- | --- | --- |
| C#CC1COC(C#[NH+])C1 | N | 8.290 |
| C#CC1C[OH+]C(C#N)C1 | O | 7.861 |

C#CC1COC(C)C1:

| ion formed | atom | proton affinity (eV) |
| --- | --- | --- |
| C#CC1C[OH+]C(C)C1 | O | 8.622 |